Calculated reaction enthalpies from bond strengths (isolated molecules, 298.15 K, bond dissociation enthalpies in kcal/mol, from a machine-learned potential, ±0.6 kcal/mol)

NCC1CCc2cccc(CCO)c21 + ammonia (N) → hydrazine (NN) + CC1CCc2cccc(CCO)c21
Broken: N-C in NCC1CCc2cccc(CCO)c21 87.1, N-H in ammonia (N) 107.2
Formed: N-N in hydrazine (NN) 65.4, C-H in CC1CCc2cccc(CCO)c21 101.9
ΔH = 194.3 - 167.3 = 27.0 kcal/mol